Tautomers (calculated, isolated molecules, 298.15 K, ±0.6 kcal/mol)

tautomer A: tautomer B, ΔH (A to B) (kcal/mol), ΔG (A to B) (kcal/mol)
OB(O)NC(=S)Nc1ccc(F)cc1: OB(O)NC(S)=Nc1ccc(F)cc1, 6.7, 6.1
OB(O)NC(=S)Nc1ccc(F)cc1: OB(O)N=C(S)Nc1ccc(F)cc1, 18.5, 17.7